Tautomeric equilibria, calculated (isolated molecules, 298.15 K, from a machine-learned potential, ±0.3 kcal/mol):

{"tautomer_a": "O=C(O)OC=CO", "tautomer_b": "O=CCOC(=O)O", "delta_h_a_to_b_kcal_per_mol": -6.2, "delta_g_a_to_b_kcal_per_mol": -6.0}